Bonds broken and formed, computed (gas phase, 298.15 K, bond dissociation enthalpies in kJ/mol, ±2 kJ/mol)

O=CCCc1cccc(Br)c1 + Br (hydrogen bromide) → BrBr (bromine) + O=CCCc1ccccc1; broken Br-C in O=CCCc1cccc(Br)c1 344.1, Br-H in Br (hydrogen bromide) 364.7; formed Br-Br in BrBr (bromine) 192.5, C-H in O=CCCc1ccccc1 471.1; ΔH 708.8 - 663.6 = 45.2 kJ/mol